Isomers of C22H14 made of 5 fused benzene rings (from a machine-learned potential, ±0.013 eV), computed

| SMILES | pairs of crowded hydrogens | thickness (Å) | energy above the best (eV) |
| --- | --- | --- | --- |
| c1ccc2c(c1)ccc1c3ccccc3c3ccccc3c21 | 3 | 2.0 | 0.26 |
| c1ccc2c(c1)ccc1c2ccc2ccc3ccccc3c21 | 2 | 1.7 | 0.25 |
| c1ccc2cc3cc4cc5ccccc5cc4cc3cc2c1 | 0 | 0.0 | 0.80 |
| c1ccc2c(c1)ccc1c2ccc2c3ccccc3ccc21 | 3 | 0.0 | 0.00 |
| c1ccc2cc3c(ccc4c5ccccc5ccc34)cc2c1 | 2 | 0.0 | 0.16 |
| c1ccc2c(c1)ccc1cc3c(ccc4ccccc43)cc12 | 2 | 0.0 | 0.02 |
| c1ccc2cc3c4ccccc4c4ccccc4c3cc2c1 | 3 | 0.0 | 0.09 |


Isomers of C26H14 made of 7 fused benzene rings (from a machine-learned potential, ±1.3 kJ/mol)

| SMILES | pairs of crowded hydrogens | thickness (Å) | energy above the best (kJ/mol) |
| --- | --- | --- | --- |
| c1ccc2c(c1)cc1ccc3ccc4ccc5cccc6c5c4c3c1c26 | 1 | 1.7 | 37 |
| c1cc2ccc3c4ccc5cccc6ccc(c7ccc(c1)c2c37)c4c56 | 2 | 0.0 | 20 |
| c1ccc2c(c1)cc1ccc3cc4cccc5ccc6cc2c1c3c6c54 | 1 | 0.0 | 26 |
| c1ccc2c(c1)c1ccc3cccc4c5cccc6ccc2c(c65)c1c34 | 3 | 0.0 | 9 |
| c1ccc2c(c1)c1cccc3c4cccc5ccc6ccc2c(c13)c6c54 | 3 | 0.0 | 0 |
| c1cc2ccc3ccc4c5cccc6cccc(c7cc(c1)c2c3c47)c65 | 2 | 0.0 | 31 |
| c1ccc2c(c1)cc1cc3ccc4cccc5cc6ccc2c1c6c3c45 | 1 | 0.0 | 43 |
| c1ccc2c(c1)cc1c3cccc4ccc5ccc6ccc2c1c6c5c43 | 2 | 0.0 | 6 |
| c1cc2ccc3cc4cccc5c6ccccc6c6cc(c1)c2c3c6c45 | 2 | 0.0 | 22 |


Isomers of C28H16 made of 7 fused benzene rings (machine-learned potential, ±0.013 eV)

| SMILES | pairs of crowded hydrogens | thickness (Å) | energy above the best (eV) |
| --- | --- | --- | --- |
| c1cc2ccc3cc4c5ccccc5c5ccccc5c4c4ccc(c1)c2c34 | 3 | 2.2 | 0.29 |
| c1ccc2c(c1)ccc1c3cccc4c5ccccc5c5cccc(c21)c5c43 | 4 | 2.2 | 0.24 |
| c1ccc2cc3cc4c(cc3cc2c1)cc1ccc2cccc3ccc4c1c23 | 1 | 0.0 | 0.55 |
| c1ccc2cc3c(cc2c1)c1cccc2ccc4cc5ccccc5c3c4c21 | 2 | 2.0 | 0.45 |
| c1ccc2c(c1)ccc1c2cc2cccc3c4cccc5cccc(c54)c1c23 | 3 | 2.1 | 0.63 |
| c1ccc2c(c1)cc1cccc3c4cc5cccc6cccc(c4cc2c13)c65 | 3 | 0.0 | 0.95 |